**Calculated heats of reaction (isolated molecules, 298.15 K, ±0.02 eV)**

reaction	heat of reaction (eV)
CN(C)C(Cl)CO + C = CCO + CN(C)CCl	0.264
CN(C)C(Cl)CO = CN(C)C=CO + Cl	0.641
CN(C)C(Cl)CO + ClCl = CN(C)C(Cl)(Cl)CO + Cl	-1.087
CN(C)C(Cl)CO = C=C(Cl)N(C)C + O	0.505
CN(C)C(Cl)CO = CN(C)C(Cl)C=O + [H][H]	0.952
CN(C)C(Cl)CO + O = CN(C)C(O)CO + Cl	0.264
CN(C)C(Cl)CO + C = CC(Cl)N(C)C + CO	0.270
CN(C)C(Cl)CO + ClCl = CN(C)C(Cl)C(O)Cl + Cl	-1.354
C[N+]([O-])=CBr + ClCl = [O-][N+](=CBr)CCl + Cl	-1.017
C[N+]([O-])=CBr + Cl = C[N+]([O-])=CCl + Br	0.051
C#CC(C)CC(=O)O + C = C#CC(C)C + CC(=O)O	0.094
C#CC(C)CC(=O)O + [H][H] = C=CC(C)CC(=O)O	-1.746
C#CC(C)CC(=O)O + CO = C#CC(C)CC(=O)OC + O	-0.215
C#CC(C)CC(=O)O + ClCl = C#CC(C)(Cl)CC(=O)O + Cl	-1.155
C#CC(C)CC(=O)O = C#CC(C)C + O=C=O	-0.301
C#CC(C)CC(=O)O + ClCl = C#CC(CCl)CC(=O)O + Cl	-1.200
C#CC(C)CC(=O)O + CN = C#CC(C)CC(=O)NC + O	-0.290
C#CC(C)CC(=O)O + C = C#CC(C)CC + O=CO	0.401
OCCCC(O)CO = C=CCC(O)CO + O	0.346
OCCCC(O)CO + C = CCCCO + OCCO	0.342
OCCCC(O)CO + ClCl = OCCC(Cl)C(O)CO + Cl	-1.315
OCCCC(O)CO + C = CCC(O)CO + CCO	0.147
OCCCC(O)CO + ClCl = OCC(O)CC(Cl)CO + Cl	-1.439
OCCCC(O)CO = OC=CCCCO + O	0.230
OCCCC(O)CO = O=C(CO)CCCO + [H][H]	0.578
OCCCC(O)CO = O=CC(O)CCCO + [H][H]	0.729
CC(=O)CSCBr + OO = CC(=O)CS(=O)CBr + O	-2.165
CC(=O)CSCBr + C = CC + O=CCSCBr	0.448
CC(=O)CSCBr + CN = CN=C(C)CSCBr + O	-0.071
CC(=O)CSCBr + Cl = CC(=O)CSCCl + Br	0.107
CC(=O)CSCBr + ClCl = CC(=O)C(Cl)SCBr + Cl	-1.097
CC(=O)CSCBr + O = CC(O)(O)CSCBr	-0.257
CC(=O)CSCBr + ClCl = O=C(CCl)CSCBr + Cl	-1.065
CC(=O)CSCBr + NO = CC(CSCBr)=NO + O	-0.510
NCCN=CCC=O + CO = COC(O)CC=NCCN	-0.592
NCCN=CCC=O + CN = CN=CCC=NCCN + O	-0.207
NCCN=CCC=O + O = NCCN=CCC(O)O	-0.421
NCCN=CCC=O + NO = NCCN=CCC=NO + O	-0.584
NCCN=CCC=O + C = CCN + CN=CCC=O	0.226
NCCN=CCC=O + [H][H] = NCCNCCC=O	-0.877
NCCN=CCC=O + OO = NCCN=CCC(=O)O + O	-3.909
NCCN=CCC=O + C = C=NCCN + CCC=O	0.279
N#CCC1CC=CCC1 + Br = N#CCC1CCC(Br)CC1	-0.779
N#CCC1CC=CCC1 + BrBr = N#CCC1CCC(Br)C(Br)C1	-1.326
N#CCC1CC=CCC1 + Br = N#CCC1CCCC(Br)C1	-0.787
N#CCC1CC=CCC1 + O = N#CCC1CCC(O)CC1	-0.455
N#CCC1CC=CCC1 + [H][H] = N#CCC1CCCCC1	-1.229
N#CCC1CC=CCC1 + ClCl = N#CCC1CC=CCC1Cl + Cl	-1.359
N#CCC1CC=CCC1 + C = CC#N + CC1CC=CCC1	0.111
N#CCC1CC=CCC1 + C = C#N + CCC1CC=CCC1	0.481
CN(C)C1COCC1F + ClCl = CN(C)C1COCC1(F)Cl + Cl	-1.230
CN(C)C1COCC1F + ClCl = CN(C)C1(Cl)COCC1F + Cl	-1.495